Reaction energies (calculated, gas phase, 298.15 K, ±0.03 eV)

reaction,reaction enthalpy (eV),ΔG (eV)
CC(=O)O + OC1COOO1 = CC(=O)OC1COOO1 + O,0.069,0.117